Geometry (calculated, isolated molecules, Å, at the energy minimum)

34
C10H17FN6
H 2.2261 -1.1142 4.0953
H 2.1409 -2.8447 4.2517
H -1.1283 -0.9589 -1.4733
C 1.6495 1.0738 -1.5462
C -0.3678 -0.3334 -1.9403
C -1.0588 0.3432 0.9291
N 0.3914 -0.8459 2.4752
C -0.6853 -3.1671 1.7740
H -1.1282 -4.1119 1.4852
H -1.6434 0.4590 -3.4976
N 0.2771 -3.2188 2.6799
H -1.8970 2.2356 1.5144
H -1.8913 0.0525 0.2788
H -1.5996 1.4389 -2.0393
H 1.1442 -0.6625 -0.4395
H 0.1884 -0.9702 -2.6316
H -0.2658 1.8651 -0.1590
N 1.7486 -1.9796 3.9348
H 1.7100 2.7815 -2.6057
C -0.5749 -0.9381 1.5696
N 1.0256 2.1257 -2.2590
H -2.4039 0.8851 2.5322
C 0.6127 0.1826 -0.8819
C 0.7818 -2.0139 2.9984
H 2.3357 1.4874 -0.8109
C -0.9882 0.8280 -2.7082
F 2.4304 0.2554 -2.3963
C 0.1064 1.6911 -3.3144
N -1.1622 -2.0739 1.1747
N 0.0369 0.9691 0.2037
H -0.3153 2.5830 -3.7749
C -1.5628 1.3120 1.9875
H -0.7612 1.5412 2.6855
H 0.6280 1.1230 -4.0921

Structure: C[C@@H](N[C@H]1CCCN[C@@H]1F)c1ncnc(N)n1

20
C5H9N5O
N -1.2687 0.7013 -1.7594
H -2.7119 1.3204 -0.4212
C -1.8686 0.6701 -0.6299
H -1.4276 1.5717 -3.4098
N 2.5868 1.2867 0.2843
C 0.9151 -0.0436 0.4432
H -0.3206 -1.7067 2.2587
H 3.3521 1.8695 -0.0028
N 1.2615 0.4035 1.6849
H -1.1137 -2.7476 1.0589
H 0.6561 -2.6700 1.1588
H 1.8220 0.4690 -1.5392
N -1.5204 -0.2202 0.3536
C -0.2636 -2.0944 1.2424
N 2.2769 1.2108 1.5862
C -0.2611 -0.9507 0.2423
H -1.7266 0.0995 1.2870
H -0.2235 -1.3409 -0.7737
O -1.9270 1.6441 -2.5953
C 1.7630 0.5275 -0.4691

Structure: C[C@@H](N/C=N/O)c1c[nH]nn1